Distorted molecules: calculated positions (Å) and forces (kJ/mol/Å, ±0.9); atoms in the order of the SMILES, hydrogens last

# [N-]=[N+]=NC(=O)[C@H]1C[C@@H](C(=O)O)CO1

Energy above the relaxed shape: 256.6 kJ/mol

{"atoms": ["N", "N", "N", "C", "O", "C", "C", "C", "C", "O", "O", "C", "O", "H", "H", "H", "H", "H", "H", "H"],
 "positions": [[1.836, 3.737, -1.372], [1.561, 2.534, -1.482], [1.446, 1.445, -1.62], [0.135, 0.961, -1.308], [-0.577, 1.787, -0.842], [0.002, -0.491, -1.397], [0.816, -1.228, -0.234], [-0.185, -1.084, 0.942], [-0.079, 0.06, 1.769], [0.86, 0.89, 1.664], [-0.991, 0.183, 2.737], [-1.657, -1.027, 0.13], [-1.259, -0.982, -1.236], [0.491, -0.811, -2.455], [1.792, -0.719, 0.104], [1.015, -2.233, -0.525], [-0.261, -1.961, 1.527], [-0.789, 0.925, 3.29], [-2.249, -1.831, 0.204], [-2.154, -0.084, 0.314]],
 "forces": [[-189.1, -710.6, -56.3], [430.9, 1932.8, 181.7], [-88.8, -1219.5, -213.2], [109.8, 109.6, 92.6], [-246.4, -0.7, 36.4], [262.5, -247.0, -155.4], [60.1, 292.3, 118.9], [-260.0, -210.1, -326.5], [365.7, 436.6, 145.4], [-228.9, -181.9, 21.4], [-68.1, -127.7, -61.0], [397.5, 331.5, -48.0], [-93.7, -32.4, -86.7], [-135.2, 57.6, 221.3], [-138.3, -66.5, -88.4], [-13.5, -68.2, -11.7], [13.6, -89.9, 77.4], [41.7, 74.3, 18.1], [-196.0, -280.7, 76.3], [-23.9, 0.5, 57.7]]}

# COC(=O)/N=C/C=C\C#N

Energy above the relaxed shape: 440.8 kJ/mol

{"atoms": ["C", "O", "C", "O", "N", "C", "C", "C", "C", "N", "H", "H", "H", "H", "H", "H"],
 "positions": [[-2.052, -1.444, 2.666], [-0.897, -1.049, 2.222], [-0.699, -0.589, 0.891], [-1.504, -1.043, 0.138], [0.351, 0.013, 0.571], [0.527, 0.536, -0.494], [1.793, 1.125, -0.981], [2.022, 1.61, -2.239], [1.227, 1.131, -3.23], [0.705, 0.689, -4.148], [-2.85, -0.99, 2.286], [-2.004, -2.576, 2.196], [-2.028, -1.745, 3.932], [-0.178, 0.057, -1.487], [2.436, 1.587, -0.028], [2.86, 2.228, -2.504]],
 "forces": [[39.9, -858.6, 332.5], [679.4, 521.0, -115.6], [-693.3, -601.4, 324.7], [-163.3, 0.8, -191.5], [566.4, 258.9, 525.5], [12.5, -132.0, -925.6], [126.6, 325.9, 356.2], [68.6, -46.7, 311.7], [-50.2, -12.7, -149.0], [-104.0, -62.8, -132.7], [-327.0, 201.7, -95.0], [-150.0, 185.2, 123.2], [-10.6, 161.3, -362.7], [113.5, 197.1, 252.4], [-128.9, -142.8, -268.0], [20.4, 4.9, 13.8]]}

# COCC(=O)O/N=C/CF

Energy above the relaxed shape: 96.0 kJ/mol

{"atoms": ["C", "O", "C", "C", "O", "O", "N", "C", "C", "F", "H", "H", "H", "H", "H", "H", "H", "H"],
 "positions": [[1.338, 1.886, -2.821], [0.623, 2.504, -1.853], [-0.247, 1.629, -1.151], [0.369, 0.629, -0.169], [1.55, 0.553, 0.0], [-0.554, -0.003, 0.425], [-0.117, -1.098, 1.328], [-1.054, -1.618, 1.906], [-0.652, -2.669, 2.921], [-1.42, -3.825, 2.621], [1.902, 2.628, -3.43], [2.002, 1.083, -2.463], [0.649, 1.309, -3.581], [-0.98, 2.301, -0.636], [-0.918, 1.052, -1.838], [-2.046, -1.279, 1.733], [-0.913, -2.309, 3.93], [0.303, -2.885, 2.806]],
 "forces": [[37.9, -210.0, -327.0], [-121.3, -10.1, 196.4], [-166.5, 83.5, -51.1], [302.6, 266.9, -180.1], [51.4, -35.3, 11.9], [-342.4, -293.0, 233.7], [373.5, 230.8, -239.0], [-184.9, -116.9, 172.5], [-546.6, 73.1, -20.0], [57.9, 74.8, 49.1], [-35.6, -44.7, 69.5], [7.4, 52.7, 16.8], [79.7, 106.0, 107.8], [77.8, -56.8, -1.0], [69.9, 24.8, 9.1], [-98.2, -8.8, 17.4], [14.2, -38.2, -35.6], [423.4, -99.1, -30.4]]}

# C#CCC(=O)/C=C\OC(F)(F)F

Energy above the relaxed shape: 81.6 kJ/mol

{"atoms": ["C", "C", "C", "C", "O", "C", "C", "O", "C", "F", "F", "F", "H", "H", "H", "H", "H"],
 "positions": [[2.255, -0.461, -1.392], [1.903, -0.092, -0.288], [1.565, 0.368, 1.044], [0.607, 1.627, 0.928], [0.98, 2.705, 1.48], [-0.617, 1.587, 0.264], [-1.388, 0.439, -0.107], [-0.929, -0.827, 0.201], [-1.475, -1.801, -0.534], [-2.804, -1.795, -0.313], [-1.318, -1.671, -1.848], [-0.948, -2.859, -0.152], [2.525, -0.763, -2.336], [1.034, -0.376, 1.568], [2.403, 0.694, 1.705], [-1.138, 2.477, 0.171], [-2.38, 0.584, -0.583]],
 "forces": [[-79.3, 77.0, 223.7], [97.5, -47.3, -92.2], [-33.4, 221.4, 4.5], [368.0, 162.6, 270.3], [-86.4, -241.7, -133.1], [-349.7, -448.8, -164.3], [197.6, 306.4, 105.3], [10.6, 196.4, -45.5], [-189.5, 198.2, -77.2], [-11.6, -47.5, -17.6], [14.1, 32.0, -6.5], [114.0, -348.3, 91.2], [37.0, -43.3, -131.6], [-64.5, -100.5, 57.2], [-39.4, -23.1, -92.0], [-67.4, 158.4, -35.3], [82.2, -52.1, 42.8]]}

# COC/N=C(\CBr)OC

Energy above the relaxed shape: 20.7 kJ/mol

{"atoms": ["C", "O", "C", "N", "C", "C", "Br", "O", "C", "H", "H", "H", "H", "H", "H", "H", "H", "H", "H"],
 "positions": [[1.595, 2.04, -0.778], [0.203, 2.007, -0.493], [-0.449, 0.941, -1.132], [-0.119, -0.369, -0.589], [-0.554, -0.644, 0.554], [-1.372, 0.231, 1.444], [-3.28, -0.265, 1.182], [-0.253, -1.784, 1.151], [0.507, -2.697, 0.324], [1.955, 2.946, -0.274], [1.785, 2.127, -1.82], [1.998, 1.136, -0.378], [-0.211, 0.937, -2.214], [-1.539, 1.109, -1.056], [-1.167, 0.008, 2.472], [-1.269, 1.253, 1.214], [-0.034, -2.955, -0.593], [0.593, -3.624, 0.95], [1.53, -2.327, 0.081]],
 "forces": [[-79.4, 72.2, 116.4], [-40.4, 9.8, -24.3], [-73.7, -11.3, -62.4], [59.8, 39.1, -114.5], [-16.3, 69.1, 61.7], [-77.1, -123.8, -4.8], [49.2, 22.3, 6.1], [52.5, -107.7, -29.1], [37.9, -113.8, 75.8], [16.1, -47.9, -8.2], [9.9, -3.0, -100.3], [85.5, -42.9, 18.8], [8.5, -5.9, 47.7], [43.7, 16.9, 10.0], [4.9, 2.1, 39.7], [0.8, 100.2, -20.0], [13.6, 32.9, 20.6], [-3.8, 91.9, -53.5], [-91.6, -0.5, 20.1]]}

# C[S@](=O)CCCC(N)=O

Energy above the relaxed shape: 35.6 kJ/mol

{"atoms": ["C", "S", "O", "C", "C", "C", "C", "N", "O", "H", "H", "H", "H", "H", "H", "H", "H", "H", "H", "H"],
 "positions": [[-1.745, -1.795, 0.964], [-0.345, -1.915, -0.213], [0.898, -1.746, 0.607], [-0.631, -0.393, -1.134], [-0.838, 0.9, -0.337], [0.385, 1.293, 0.541], [1.621, 1.52, -0.287], [2.516, 0.467, -0.191], [1.811, 2.45, -0.951], [-1.563, -0.9, 1.589], [-1.701, -2.708, 1.525], [-2.655, -1.724, 0.386], [0.24, -0.309, -1.798], [-1.465, -0.594, -1.703], [-0.938, 1.72, -1.048], [-1.695, 0.861, 0.26], [0.539, 0.552, 1.328], [0.177, 2.243, 1.029], [2.243, -0.387, 0.242], [3.337, 0.525, -0.775]],
 "forces": [[97.8, 84.6, -47.6], [0.7, -6.2, 55.2], [-31.5, -19.2, -10.3], [171.4, 84.0, 130.6], [225.5, 29.0, -66.8], [-89.4, 1.9, 38.7], [17.2, -511.5, 268.8], [6.8, 122.0, -44.9], [56.3, 426.0, -283.6], [-22.7, -59.2, -21.9], [-7.7, -29.7, 37.0], [-27.9, 3.4, -0.8], [-19.6, -5.8, 15.0], [-187.3, -48.7, -142.9], [-28.1, -8.3, -13.7], [-128.8, -8.6, 77.3], [14.5, 3.6, -20.1], [-16.3, 7.2, -2.9], [-12.9, -51.1, 16.6], [-18.1, -13.4, 16.4]]}